A distorted molecule: computed positions (nm) and forces (kJ/mol/nm, ±9); atoms in the order of the SMILES, hydrogens last

CC[C@@H](Cl)C(C)C

Energy above the relaxed shape: 92.4 kJ/mol

atom  x (nm)   y (nm)   z (nm)   Fx (kJ/mol/nm)  Fy (kJ/mol/nm)  Fz (kJ/mol/nm)
C1    0.1779   -0.0394  -0.2167  -8              13              7
C2    0.0700   0.0287   -0.1339  14              19              -12
C3    0.0305   -0.0497  -0.0100  95              163             61
Cl4   0.1705   -0.0554  0.1041   2               2               -6
C5    -0.0943  0.0028   0.0607   -424            -1847           605
C6    -0.1376  -0.0893  0.1740   -118            -906            -141
C7    -0.0848  0.1326   0.1258   1572            4398            -5406
H8    0.1474   -0.1401  -0.2449  -2              -16             -14
H9    0.2709   -0.0469  -0.1606  -1              -7              0
H10   0.1977   0.0166   -0.3079  -1              -5              16
H11   0.1026   0.1284   -0.1045  -18             17              4
H12   -0.0206  0.0410   -0.1940  5               -2              1
H13   0.0141   -0.1541  -0.0369  -58             34              23
H14   -0.1721  0.0004   -0.0165  11              205             87
H15   -0.0650  -0.0868  0.2553   -8              12              -47
H16   -0.1464  -0.1924  0.1399   -51             -121            92
H17   -0.2342  -0.0581  0.2136   18              10              -25
H18   -0.1731  0.1793   0.1559   -1410           104             995
H19   -0.0009  0.1535   0.1841   1014            -266            1428
H20   -0.0571  0.2154   0.0286   -633            -1810           2333